Calculated proton affinities (gas phase, 298.15 K, machine-learned potential, ±2 kJ/mol):

NCCC#CCCO:

ion formed: atom | proton affinity (kJ/mol)
- [NH3+]CCC#CCCO: N | 966

Nc1ccc(C#CCC(=O)O)cc1:

- [NH3+]c1ccc(C#CCC(=O)O)cc1: N | 880
- Nc1ccc(C#CCC(O)=[OH+])cc1: O | 845

O=C(O)CC#CC1CCC1:

- OC(=[OH+])CC#CC1CCC1: O | 830

O=C(O)CC#Cc1ccncc1:

- O=C(O)CC#Cc1cc[nH+]cc1: N | 946
- OC(=[OH+])CC#Cc1ccncc1: O | 805

O=CCC#CCC(=O)O:

- O=CCC#CCC(O)=[OH+]: O | 869
- O=C(O)CC#CCC=[OH+]: O | 864

O=CCC#CCCl:

- [OH+]=CCC#CCCl: O | 797